## Bond lengths and angles (computed, gas phase, atoms numbered as in the SMILES, hydrogens last)

### c1ncc2c(n1)C[C@H](Nc1cnoc1)CC2

bond	length (Å)
C1:N2	1.333
N2:C3	1.332
C3:C4	1.391
C4:C5	1.393
C5:N6	1.339
C5-C7	1.504
C7-C8	1.521
C8-N9	1.458
N9-C10	1.393
C10:C11	1.425
C11:N12	1.306
N12:O13	1.381
O13:C14	1.353
C8-C15	1.531
C15-C16	1.523
N6:C1	1.329
C14:C10	1.359
C16-C4	1.504

angle	value (degrees)
N2-C1-N6	127.0
C1-N2-C3	115.3
N2-C3-C4	123.5
C3-C4-C5	115.8
C3-C4-C16	122.1
C5-C4-C16	122.1
C4-C5-N6	121.8
C4-C5-C7	121.7
N6-C5-C7	116.5
C5-N6-C1	116.6
C5-C7-C8	113.1
C7-C8-N9	108.8
C7-C8-C15	109.1
N9-C8-C15	110.5

### NN[C@H]1CC[C@H](Cc2cc3nnccc3cc2C=O)O1

bond	length (Å)
N1-N2	1.427
N2-C3	1.434
C3-C4	1.527
C4-C5	1.524
C5-C6	1.519
C6-C7	1.520
C7-C8	1.507
C8:C9	1.372
C9:C10	1.414
C10:N11	1.366
N11:N12	1.300
N12:C13	1.361
C13:C14	1.369
C14:C15	1.404
C15:C16	1.412
C16:C17	1.374
C17-C18	1.492
C18=O19	1.211
C6-O20	1.427
O20-C3	1.443
C17:C8	1.432
C15:C10	1.411

angle	value (degrees)
N1-N2-C3	110.5
N2-C3-C4	113.2
N2-C3-O20	112.3
C4-C3-O20	105.9
C3-C4-C5	103.8
C4-C5-C6	101.4
C5-C6-C7	115.3
C5-C6-O20	104.3
C7-C6-O20	108.6
C6-C7-C8	111.9
C7-C8-C9	119.1
C7-C8-C17	122.1
C9-C8-C17	118.6
C8-C9-C10	121.3

### CC(C)(C)c1cccc(F)c1C(=O)O

bond	length (Å)
C1-C2	1.531
C2-C3	1.534
C2-C4	1.535
C2-C5	1.532
C5:C6	1.398
C6:C7	1.390
C7:C8	1.385
C8:C9	1.379
C9-F10	1.343
C9:C11	1.389
C11-C12	1.497
C12=O13	1.203
C12-O14	1.344
C11:C5	1.409

angle	value (degrees)
C1-C2-C3	106.8
C1-C2-C4	107.8
C1-C2-C5	111.4
C3-C2-C4	110.0
C3-C2-C5	111.5
C4-C2-C5	109.3
C2-C5-C6	120.3
C2-C5-C11	122.9
C6-C5-C11	116.8
C5-C6-C7	122.4
C6-C7-C8	120.6
C7-C8-C9	117.2
C8-C9-F10	118.4
C8-C9-C11	123.5